## Proton affinities of C=CC1C(=O)NC1Cl, calculated (isolated molecules, 298.15 K, ±0.02 eV)

ion formed	atom	proton affinity (eV)
C=CC1C(=[OH+])NC1Cl	O	8.692